Calculated heats of reaction (isolated molecules, 298.15 K, ±4 kJ/mol):

| reaction | type | ΔH (kJ/mol) |
| --- | --- | --- |
| CC(C)c1ccnc(C(C)(C)C)c1 + nitric acid (O[N+](=O)[O-]) = CC(C)c1cc([N+](=O)[O-])nc(C(C)(C)C)c1 + water (O) | nitration of the aromatic ring with nitric acid | -127.1 |
| CC(C)c1ccnc(C(C)(C)C)c1 + chlorine (ClCl) = CC(C)c1ccnc(C(C)(C)CCl)c1 + hydrogen chloride (Cl) | chlorination of a saturated carbon | -123.7 |